# Geometry (computed, gas phase, Å, at the energy minimum)

49
C13H27N7O2
H 0.688 -1.453 -3.127
H 1.053 4.345 -1.193
H 0.362 -2.706 -1.929
C 0.368 -3.234 1.641
H -1.758 4.629 2.689
C -0.095 -2.014 2.329
H 1.347 5.858 -0.636
H 2.301 -3.611 -0.700
C -0.330 -0.499 -0.750
N -2.724 -2.279 -1.775
H -2.472 -3.242 -1.594
C -0.444 3.883 1.116
H -3.213 -1.898 0.283
H 4.430 -4.144 -1.861
C 1.029 -1.870 -2.178
N 0.770 -4.196 1.141
H -0.949 5.031 -0.464
O 0.234 -0.846 1.609
N -0.220 5.019 0.244
C -2.204 2.531 2.154
N 0.976 -0.840 -1.146
H 0.490 2.144 0.123
N -1.225 -1.547 -0.141
C -0.482 2.498 0.463
C -1.804 3.982 1.817
C 4.281 -3.376 -1.091
H -1.174 2.515 -0.388
H -1.169 -2.089 2.503
H 3.106 -1.555 -2.607
H -2.332 2.364 3.221
H -3.676 -2.270 -2.116
H 0.414 -1.952 3.288
H 1.520 -1.159 -0.352
C 2.450 -2.377 -2.310
H 2.491 -3.136 -3.104
H 4.957 -2.549 -1.310
H -0.868 0.173 -1.411
N 1.071 4.926 -0.361
C -1.089 1.658 1.577
H -2.525 4.426 1.127
H -3.138 2.253 1.665
O -1.654 0.409 1.160
C -2.619 -1.509 -0.550
N 2.919 -2.878 -1.028
C -0.732 -0.481 0.667
H -0.327 1.453 2.332
H -2.961 -0.491 -0.755
H 0.362 3.899 1.852
H 4.562 -3.795 -0.127

Structure: CNCCN[C@H]1[N@](CN)[C@]1(OCC#N)O[C@@H]1CC[C@H](NN)C1

49
C13H27N7O2
H -4.166 -2.747 0.102
H -5.022 -2.984 -2.724
H -1.295 -3.517 -0.564
H 3.888 -2.395 0.079
N 2.543 2.601 3.258
H -3.697 -4.125 -0.900
C 1.926 1.598 -0.522
H 2.538 1.743 -1.417
H -5.307 -1.557 -1.721
N -3.320 -2.181 -1.700
C 1.906 -2.532 0.539
C -0.199 2.031 -1.579
H 3.233 3.431 0.720
C 0.810 0.673 2.845
H -2.621 -2.513 -2.352
N 2.534 3.889 0.143
C 1.786 1.745 3.090
H -1.909 -1.162 -0.026
C -0.428 -1.771 1.164
H 0.784 0.047 -1.574
N 0.711 -1.782 0.188
C 0.410 -0.586 0.909
C -3.402 -3.114 -0.586
C -2.072 -3.175 0.135
H 0.611 0.148 3.780
H -0.266 4.100 -0.800
H 1.671 -3.583 0.340
H 2.165 -2.430 1.595
H 2.676 5.814 0.604
N 3.011 -2.008 -0.241
C 0.454 3.361 -1.139
O 1.344 -0.214 1.882
H -2.126 -3.903 0.947
C 0.631 0.913 -0.934
H 2.900 -2.256 -1.215
H 0.878 2.827 0.892
C -4.591 -2.032 -2.390
H 2.506 1.027 0.199
H -0.228 -2.307 2.088
O -0.131 0.461 0.216
H -4.463 -1.387 -3.257
H -1.232 1.939 -1.249
N 2.051 5.054 0.829
C 1.439 2.958 -0.044
N -1.750 -1.867 0.686
H -0.111 1.134 2.489
H -0.194 1.926 -2.663
H 1.027 3.802 -1.956
H 2.097 4.904 1.833

Structure: CNCCN[C@H]1[N@](CN)[C@@]1(OCC#N)O[C@H]1CC[C@H](NN)C1

26
C10H14OS
C -1.950 0.940 0.153
H -0.313 -2.537 -1.812
C 2.067 -0.979 -1.738
C 2.094 1.283 -0.566
C -2.037 1.202 2.548
H 1.759 -1.504 -2.643
C -1.075 -0.799 1.582
O -1.060 -0.961 -0.857
H 3.151 -1.071 -1.660
C -1.342 -0.305 0.309
C -1.429 -0.037 2.694
H -0.700 -2.865 -0.111
H 3.172 1.220 -0.416
C 1.666 0.492 -1.792
S 1.441 -1.908 -0.314
C -0.277 -2.135 -0.803
H 1.606 0.903 0.330
C -2.297 1.686 1.268
H -2.144 1.299 -0.848
H -2.769 2.650 1.138
H 1.829 2.334 -0.675
H -1.217 -0.423 3.681
H -2.304 1.784 3.418
H 0.587 0.566 -1.925
H 2.127 0.918 -2.687
H -0.587 -1.750 1.725

Structure: CCCSCOc1ccccc1

16
C6H5NO4
C -1.812 -0.058 0.475
H 1.570 0.331 2.362
H 1.792 -0.877 1.105
N 3.887 1.405 0.506
O 0.443 1.428 -0.359
O 0.155 -1.621 -0.967
O -0.618 0.117 1.157
H -2.761 -0.467 -1.352
C 0.478 0.673 0.564
C -1.767 -0.163 -1.028
H -1.559 0.816 -1.463
O -2.804 -0.187 1.118
C 2.918 0.876 0.843
C 1.710 0.195 1.290
C -0.748 -1.123 -1.591
H -0.884 -1.346 -2.661

Structure: N#CCC(=O)OC(=O)CC=O

36
C11H18N2O5
C 0.156 -2.844 -1.628
H 0.269 -1.005 3.013
H -0.747 -3.259 -1.180
H -1.946 -0.599 4.096
H 3.402 3.697 0.721
H -1.420 0.832 3.202
H -1.483 -1.111 -3.947
H -0.969 -2.062 2.305
O 1.687 0.580 -1.154
O -2.063 -1.526 0.224
H -2.654 -0.241 2.517
O -0.055 1.883 -0.572
C 1.444 2.746 1.129
C -0.136 -1.467 -2.173
H -2.231 -1.961 -2.565
C -0.544 -0.330 -1.193
C -1.487 -1.222 -2.865
H 1.976 -2.221 -0.920
N 1.178 -2.751 -0.588
C 0.505 0.738 -0.978
H 1.510 -3.668 -0.325
H 0.702 -1.109 -2.769
C -1.064 -0.855 0.137
H 1.891 1.750 1.176
C 0.864 2.939 -0.264
H 0.671 2.836 1.888
N -1.609 0.065 -2.135
H -2.505 0.205 -1.687
C -0.657 -1.031 2.445
C 2.523 3.758 1.390
C -1.738 -0.204 3.102
H 1.651 2.959 -1.017
H 0.276 3.850 -0.324
O 2.471 4.601 2.251
O -0.299 -0.484 1.160
H 0.433 -3.489 -2.470

Structure: CCOC(=O)[C@]1(C(=O)OCCC=O)NC[C@@H]1CN

18
C8H6N2O2
N 2.789 2.997 -0.918
C -0.638 -0.405 -1.381
C -0.846 -0.831 -0.066
C 0.797 0.734 0.768
H 1.502 0.816 2.672
C -1.829 -1.898 0.263
O -2.037 -2.317 1.372
C 1.980 2.176 -0.797
O -2.479 -2.361 -0.822
H 0.483 0.940 -2.621
N 1.456 1.335 1.814
H -3.085 -3.039 -0.499
H -0.341 -0.628 1.994
C 1.007 1.156 -0.558
C 0.293 0.589 -1.617
C -0.144 -0.274 0.991
H 2.286 1.859 1.597
H -1.194 -0.848 -2.191

Structure: N#Cc1ccc(C(=O)O)cc1N